Computed positions (Å) and forces (eV/Å, ±0.009), a distorted molecule. Atoms in the order of the SMILES, hydrogens last

CCC(=O)C(=O)Cc1ccccc1

Energy above the relaxed shape: 8.08 eV

atom x y z Fx Fy Fz
C1 -0.53 2.14 -3.25 4.96 2.39 11.76
C2 0.25 0.88 -2.51 -7.79 0.26 -22.48
C3 0.68 0.93 -1.41 11.24 5.07 20.92
O4 0.84 2.02 -0.63 -1.32 -4.56 -3.18
C5 1.64 -0.28 -0.89 -2.54 3.60 5.99
O6 1.97 -1.24 -1.42 1.25 -3.44 -3.75
C7 1.92 -0.27 0.76 -4.54 0.58 -2.83
C8 0.63 -0.66 1.46 -2.64 1.33 -1.49
C9 -0.44 0.39 1.80 3.85 -3.53 1.06
C10 -1.53 -0.11 2.54 -0.59 6.56 -0.28
C11 -1.95 -1.35 2.65 10.19 -2.51 -4.12
C12 -0.99 -2.33 2.16 -0.51 -3.14 -1.43
C13 0.27 -2.01 1.48 -1.76 0.21 2.11
H14 -1.35 2.35 -2.47 1.30 0.31 -0.97
H15 -1.03 1.93 -3.98 -3.92 -2.27 -8.02
H16 0.22 3.02 -3.21 -1.54 -1.33 -0.67
H17 -0.41 0.05 -2.58 -0.85 -1.06 -0.13
H18 0.95 0.55 -3.44 -0.61 0.34 2.58
H19 2.00 0.68 1.09 1.80 2.73 0.77
H20 2.62 -1.00 0.86 2.55 -1.65 0.70
H21 0.01 1.40 1.79 -1.16 -0.37 0.05
H22 -2.19 0.67 2.98 0.40 -0.36 -0.47
H23 -2.75 -1.73 2.91 -7.88 -2.85 3.21
H24 -1.36 -3.54 2.16 1.18 3.54 0.11
H25 1.03 -2.72 1.08 -1.08 0.16 0.55